## Calculated isomers (isolated molecules, 298.15 K)

### C15H14FNO (±0.8 kcal/mol)

isomer	relative enthalpy (kcal/mol)
O=C(NCCc1ccccc1)c1cccc(F)c1	0.0
O=CN(Cc1ccccc1)Cc1ccc(F)cc1	9.5
Fc1ccccc1OC[C@@H]1Cc2cccnc2C1	22.3
C=C[C@@H](N/C=C\c1ccco1)c1ccc(F)cc1	53.4

### C3H6ClNO (±0.16 kcal/mol)

isomer	relative enthalpy (kcal/mol)
O/N=C/CCCl	0.0
O/N=C\CCCl	0.4

### C9H6N2O3S (±0.7 kcal/mol)

isomer	relative enthalpy (kcal/mol)
O=C(O)c1ncc(Sc2ccoc2)cn1	0.0
O=C(Oc1ccccc1)Sc1ncno1	17.5
O=[N+]([O-])c1ccc(-c2cc(S)no2)cc1	75.7